Isomers of C14H25NO, computed (gas phase, 298.15 K, from a machine-learned potential, ±0.03 eV)

| isomer | enthalpy above the lowest of these (eV) |
| --- | --- |
| O=C(CCC1CCCCC1)NC1CCCC1 | 0.000 |
| OC[C@@]12CCCC[C@H]3CNC[C@]31CCCC2 | 1.084 |
| CC(=O)N[C@@H]1CC[C@H]2CCCCCC[C@@H]2C1 | 0.054 |
| C1CCC[C@@H]2OC[C@H]3NCCC[C@@H]3[C@H]2CC1 | 1.130 |
| CC[C@@H]1CC[C@@H]2CCCC[C@H]2[C@H](/C=N/O)C1 | 2.020 |
| O=C(NC1CCCCC1)C1CCCCCC1 | 0.007 |
| C1CC[C@@H]2[C@@H]3CCCCN[C@H]3CO[C@@H]2CC1 | 1.273 |
| C1CO[C@@H]2CC[C@@H](CN3CC3)CCC[C@H]2C1 | 2.444 |
| C=C[C@@H]1CCCCC[C@@H]1O[C@H]1CCC[C@@H]1N | 1.788 |
| C1CCC(CN[C@@H]2C[C@@H]3CCCO[C@@H]3C2)C1 | 1.201 |
| C1C[C@@H]2C[C@@H]3CCOCC[C@@H]3CC[C@H]2CN1 | 1.373 |
| C1C[C@@H]2CC[C@@H](O[C@@H]3CCNC3)CC[C@@H]2C1 | 1.313 |